## Computed electron affinities of radicals (isolated molecules, 298.15 K, ±0.03 eV)

radical: anion; electron affinity (eV)
C=C[C](SC=CO)C(=O)OC: C=C[C-](SC=CO)C(=O)OC; 2.295
C=CC(SC=C[O])C(=O)OC: C=CC(SC=C[O-])C(=O)OC; 2.302
C=CC(SC=C[O])c1ccc(C#N)cc1: C=CC(SC=C[O-])c1ccc(C#N)cc1; 2.565
C=C[C](SC=COC(C)=O)S(C)(=O)=O: C=C[C-](SC=COC(C)=O)S(C)(=O)=O; 2.533
[CH2]C(=O)OC=CSC(C=C)S(C)(=O)=O: C=CC(SC=COC([CH2-])=O)S(C)(=O)=O; 2.586
[CH2]S(=O)(=O)C(C=C)SC=COC(C)=O: C=CC(SC=COC(C)=O)S([CH2-])(=O)=O; 2.650
C=CC(SC=COC)c1ccc([NH])cc1: C=CC(SC=COC)c1ccc([NH-])cc1; 1.954
C=C[C](SC=COc1ccccc1)S(C)=O: C=C[C-](SC=COc1ccccc1)S(C)=O; 2.283
[CH2]S(=O)C(C=C)SC=COc1ccccc1: C=CC(SC=COc1ccccc1)S([CH2-])=O; 2.199
C=C[C](SC=CP(C)C)S(C)(=O)=O: C=C[C-](SC=CP(C)C)S(C)(=O)=O; 2.502
[CH2]S(=O)(=O)C(C=C)SC=CP(C)C: C=CC(SC=CP(C)C)S([CH2-])(=O)=O; 2.649
C=C[C](SC=CS(C)(=O)=O)C(=O)OC: C=C[C-](SC=CS(C)(=O)=O)C(=O)OC; 2.575
[CH2]S(=O)(=O)C=CSC(C=C)C(=O)OC: C=CC(SC=CS([CH2-])(=O)=O)C(=O)OC; 2.617
C=C[C](SC=CS(C)(=O)=O)S(C)=O: C=C[C-](SC=CS(C)(=O)=O)S(C)=O; 2.547
[CH2]S(=O)(=O)C=CSC(C=C)S(C)=O: C=CC(SC=CS([CH2-])(=O)=O)S(C)=O; 2.665
[CH2]S(=O)C(C=C)SC=CS(C)(=O)=O: C=CC(SC=CS(C)(=O)=O)S([CH2-])=O; 2.551